**Conformers, computed (isolated molecules, atoms numbered as in the SMILES, hydrogens last, from a machine-learned potential, ±0.1 kcal/mol)**

**OCN(C(F)(F)F)[C@]1(NO)CC[C@@H]2NCNC[C@H]2C1**

conformer,shape,ΔE (kcal/mol)
1,H20-O1-C2-N3 -39°; O1-C2-N3-C4 -85°; C2-N3-C4-F5 -175°; C2-N3-C8-N9 -67°; N3-C8-N9-O10 -78°; N3 on C8 axial; N9 on C8 equatorial; N14 on C13 equatorial; C17 on C18 equatorial; C12 on C13 equatorial; C19 on C18 equatorial,0.00
2,H20-O1-C2-N3 63°; O1-C2-N3-C4 -100°; C2-N3-C4-F5 -69°; C2-N3-C8-N9 101°; N3-C8-N9-O10 -69°; N3 on C8 axial; N9 on C8 equatorial; N14 on C13 equatorial; C17 on C18 equatorial; C12 on C13 equatorial; C19 on C18 equatorial,1.29
3,H20-O1-C2-N3 -66°; O1-C2-N3-C4 92°; C2-N3-C4-F5 -49°; C2-N3-C8-N9 70°; N3-C8-N9-O10 54°; hydrogen bond N9-H···O1 2.22 Å,3.68
4,H20-O1-C2-N3 -32°; O1-C2-N3-C4 146°; C2-N3-C4-F5 172°; C2-N3-C8-N9 45°; N3-C8-N9-O10 -82°; hydrogen bond O10-H···O1 2.01 Å,4.41
5,H20-O1-C2-N3 73°; O1-C2-N3-C4 -87°; C2-N3-C4-F5 -64°; C2-N3-C8-N9 -90°; N3-C8-N9-O10 -180°,4.50

**OCN(C(F)(F)F)[C@]1(NO)CC[C@@H]2NCNC[C@@H]2C1**

conformer,shape,ΔE (kcal/mol)
1,H20-O1-C2-N3 -53°; O1-C2-N3-C4 -70°; C2-N3-C4-F5 -23°; C2-N3-C8-N9 -63°; N3-C8-N9-O10 -177°; N3 on C8 axial; N9 on C8 equatorial; N14 on C13 equatorial; C17 on C18 axial; C12 on C13 axial; C19 on C18 equatorial,0.00
2,H20-O1-C2-N3 80°; O1-C2-N3-C4 62°; C2-N3-C4-F5 137°; C2-N3-C8-N9 59°; N3-C8-N9-O10 -67°; hydrogen bond O1-H···O10 1.89 Å,1.47
3,H20-O1-C2-N3 56°; O1-C2-N3-C4 91°; C2-N3-C4-F5 92°; C2-N3-C8-N9 -57°; N3-C8-N9-O10 -177°; N3 on C8 axial; N9 on C8 equatorial; N14 on C13 equatorial; C17 on C18 axial; C12 on C13 axial; C19 on C18 equatorial,3.09
4,H20-O1-C2-N3 85°; O1-C2-N3-C4 -86°; C2-N3-C4-F5 52°; C2-N3-C8-N9 -63°; N3-C8-N9-O10 -55°; N3 on C8 axial; N9 on C8 equatorial; N14 on C13 equatorial; C17 on C18 axial; C12 on C13 axial; C19 on C18 equatorial,4.88
5,H20-O1-C2-N3 34°; O1-C2-N3-C4 -131°; C2-N3-C4-F5 43°; C2-N3-C8-N9 -57°; N3-C8-N9-O10 -60°; hydrogen bond N9-H···O1 2.17 Å,4.92

**OCN(Cc1ccno1)[C@H]1CC[C@H](Cl)C[C@H]1NO**

conformer,shape,ΔE (kcal/mol)
1,H19-O1-C2-N3 68°; O1-C2-N3-C4 -84°; C2-N3-C4-C5 81°; N3-C4-C5-C6 108°; C2-N3-C10-C11 44°; N3 on C10 equatorial; Cl14 on C13 equatorial; N17 on C16 axial; hydrogen bond N17-H···N3 2.29 Å,0.00
2,H19-O1-C2-N3 -46°; O1-C2-N3-C4 143°; C2-N3-C4-C5 70°; N3-C4-C5-C6 -87°; C2-N3-C10-C11 50°; N3 on C10 equatorial; Cl14 on C13 equatorial; N17 on C16 axial,3.95
3,H19-O1-C2-N3 22°; O1-C2-N3-C4 61°; C2-N3-C4-C5 70°; N3-C4-C5-C6 25°; C2-N3-C10-C11 -49°; N3 on C10 equatorial; Cl14 on C13 equatorial; N17 on C16 axial,3.97
4,H19-O1-C2-N3 -92°; O1-C2-N3-C4 42°; C2-N3-C4-C5 66°; N3-C4-C5-C6 105°; C2-N3-C10-C11 52°; N3 on C10 equatorial; Cl14 on C13 equatorial; N17 on C16 axial; hydrogen bond N17-H···N3 2.29 Å,4.24
5,H19-O1-C2-N3 168°; O1-C2-N3-C4 -63°; C2-N3-C4-C5 -64°; N3-C4-C5-C6 122°; C2-N3-C10-C11 24°; N3 on C10 equatorial; Cl14 on C13 equatorial; N17 on C16 axial,5.36

**OCN(Cc1ccno1)[C@H]1CC[C@@H](Cl)C[C@H]1NO**

conformer,shape,ΔE (kcal/mol)
1,H19-O1-C2-N3 76°; O1-C2-N3-C4 69°; C2-N3-C4-C5 88°; N3-C4-C5-C6 11°; C2-N3-C10-C11 -164°; N3 on C10 axial; Cl14 on C13 equatorial; N17 on C16 equatorial,0.00
2,H19-O1-C2-N3 66°; O1-C2-N3-C4 73°; C2-N3-C4-C5 154°; N3-C4-C5-C6 124°; C2-N3-C10-C11 -41°; hydrogen bond O18-H···O1 1.92 Å,0.74
3,H19-O1-C2-N3 51°; O1-C2-N3-C4 154°; C2-N3-C4-C5 -164°; N3-C4-C5-C6 -125°; C2-N3-C10-C11 -28°; N3 on C10 equatorial; Cl14 on C13 axial; N17 on C16 axial; hydrogen bond O18-H···O1 2.12 Å,1.37
4,H19-O1-C2-N3 -59°; O1-C2-N3-C4 -117°; C2-N3-C4-C5 70°; N3-C4-C5-C6 -112°; C2-N3-C10-C11 161°; N3 on C10 axial; Cl14 on C13 equatorial; N17 on C16 equatorial,1.53
5,H19-O1-C2-N3 61°; O1-C2-N3-C4 98°; C2-N3-C4-C5 -157°; N3-C4-C5-C6 -127°; C2-N3-C10-C11 -62°; hydrogen bond O18-H···N3 2.28 Å,2.56